## Conformers (calculated, isolated molecules, atoms numbered as in the SMILES, hydrogens last, ±0.004 eV)

### C[Si](C)(CC(=O)N[C@@H]1CCCCN1)c1snc2c1CCC2

conformer: shape | ΔE (eV)
1: C1-Si2-C4-C5 -156°; Si2-C4-C5-O6 -69°; C4-C5-N7-C8 -168°; C5-N7-C8-C9 -97°; C1-Si2-C14-S15 38°; N7 on C8 equatorial | 0.000
2: C1-Si2-C4-C5 -176°; Si2-C4-C5-O6 106°; C4-C5-N7-C8 172°; C5-N7-C8-C9 -165°; C1-Si2-C14-S15 119°; N7 on C8 axial | 0.061
3: C1-Si2-C4-C5 -33°; Si2-C4-C5-O6 -61°; C4-C5-N7-C8 -171°; C5-N7-C8-C9 -163°; C1-Si2-C14-S15 -144°; N7 on C8 equatorial | 0.148
4: C1-Si2-C4-C5 52°; Si2-C4-C5-O6 83°; C4-C5-N7-C8 174°; C5-N7-C8-C9 -170°; C1-Si2-C14-S15 133°; N7 on C8 axial | 0.153
5: C1-Si2-C4-C5 -162°; Si2-C4-C5-O6 103°; C4-C5-N7-C8 165°; C5-N7-C8-C9 75°; C1-Si2-C14-S15 133°; N7 on C8 equatorial; hydrogen bond N13-H···O6 2.21 Å | 0.195

### C#C[C@@]1(CC)CO[C@@H](C(F)(F)F)[C@@H](C(=O)OC)[C@H]1C(=O)OC

1: C2-C3-C4-C5 61°; O7-C8-C9-F10 -88°; C8-C13-C14-O15 -179°; C13-C14-O16-C17 179°; C13-C18-C19-O20 123°; C2 on C3 axial; C4 on C3 equatorial; C9 on C8 equatorial; C14 on C13 axial; C19 on C18 equatorial | 0.000
2: C2-C3-C4-C5 61°; O7-C8-C9-F10 32°; C8-C13-C14-O15 -7°; C13-C14-O16-C17 -177°; C13-C18-C19-O20 124°; C2 on C3 axial; C4 on C3 equatorial; C9 on C8 equatorial; C14 on C13 axial; C19 on C18 equatorial | 0.015
3: C2-C3-C4-C5 -65°; O7-C8-C9-F10 154°; C8-C13-C14-O15 132°; C13-C14-O16-C17 177°; C13-C18-C19-O20 48°; C2 on C3 equatorial; C4 on C3 axial; C9 on C8 axial; C14 on C13 equatorial; C19 on C18 axial | 0.028
4: C2-C3-C4-C5 60°; O7-C8-C9-F10 153°; C8-C13-C14-O15 132°; C13-C14-O16-C17 177°; C13-C18-C19-O20 49°; C2 on C3 equatorial; C4 on C3 axial; C9 on C8 axial; C14 on C13 equatorial; C19 on C18 axial | 0.030
5: C2-C3-C4-C5 59°; O7-C8-C9-F10 -63°; C8-C13-C14-O15 95°; C13-C14-O16-C17 176°; C13-C18-C19-O20 152°; C2 on C3 axial; C4 on C3 equatorial; C9 on C8 equatorial; C14 on C13 axial; C19 on C18 equatorial | 0.076

### C#C[C@@]1(CC)CO[C@@H](C(F)(F)F)[C@H](C(=O)OC)[C@@H]1C(=O)OC

1: C2-C3-C4-C5 -61°; O7-C8-C9-F10 -58°; C8-C13-C14-O15 -64°; C13-C14-O16-C17 -178°; C13-C18-C19-O20 -70°; C2 on C3 axial; C4 on C3 equatorial; C9 on C8 equatorial; C14 on C13 equatorial; C19 on C18 axial | 0.000
2: C2-C3-C4-C5 59°; O7-C8-C9-F10 -58°; C8-C13-C14-O15 -65°; C13-C14-O16-C17 -178°; C13-C18-C19-O20 -68°; C2 on C3 axial; C4 on C3 equatorial; C9 on C8 equatorial; C14 on C13 equatorial; C19 on C18 axial | 0.028
3: C2-C3-C4-C5 -60°; O7-C8-C9-F10 -60°; C8-C13-C14-O15 -54°; C13-C14-O16-C17 179°; C13-C18-C19-O20 115°; C2 on C3 axial; C4 on C3 equatorial; C9 on C8 equatorial; C14 on C13 equatorial; C19 on C18 axial | 0.062
4: C2-C3-C4-C5 -61°; O7-C8-C9-F10 180°; C8-C13-C14-O15 136°; C13-C14-O16-C17 -177°; C13-C18-C19-O20 111°; C2 on C3 axial; C4 on C3 equatorial; C9 on C8 equatorial; C14 on C13 equatorial; C19 on C18 axial | 0.106
5: C2-C3-C4-C5 58°; O7-C8-C9-F10 -61°; C8-C13-C14-O15 136°; C13-C14-O16-C17 -177°; C13-C18-C19-O20 111°; C2 on C3 axial; C4 on C3 equatorial; C9 on C8 equatorial; C14 on C13 equatorial; C19 on C18 axial | 0.137

### C#C[C@@]1(CC)CO[C@H](C(F)(F)F)[C@@H](C(=O)OC)[C@H]1C(=O)OC

1: C2-C3-C4-C5 58°; O7-C8-C9-F10 60°; C8-C13-C14-O15 58°; C13-C14-O16-C17 179°; C13-C18-C19-O20 70°; C2 on C3 equatorial; C4 on C3 axial; C9 on C8 equatorial; C14 on C13 equatorial; C19 on C18 axial | 0.000
2: C2-C3-C4-C5 56°; O7-C8-C9-F10 62°; C8-C13-C14-O15 -137°; C13-C14-O16-C17 179°; C13-C18-C19-O20 72°; C2 on C3 equatorial; C4 on C3 axial; C9 on C8 equatorial; C14 on C13 equatorial; C19 on C18 axial | 0.027
3: C2-C3-C4-C5 -66°; O7-C8-C9-F10 -59°; C8-C13-C14-O15 -138°; C13-C14-O16-C17 175°; C13-C18-C19-O20 -107°; C2 on C3 equatorial; C4 on C3 axial; C9 on C8 equatorial; C14 on C13 equatorial; C19 on C18 axial | 0.073
4: C2-C3-C4-C5 61°; O7-C8-C9-F10 169°; C8-C13-C14-O15 -13°; C13-C14-O16-C17 -177°; C13-C18-C19-O20 126°; C2 on C3 axial; C4 on C3 equatorial; C9 on C8 axial; C14 on C13 axial; C19 on C18 equatorial | 0.125
5: C2-C3-C4-C5 -168°; O7-C8-C9-F10 -70°; C8-C13-C14-O15 -15°; C13-C14-O16-C17 -177°; C13-C18-C19-O20 129°; C2 on C3 axial; C4 on C3 equatorial; C9 on C8 axial; C14 on C13 axial; C19 on C18 equatorial | 0.140

### CC(C)(C)C/N=C/N

1: C1-C2-C5-N6 -179°; C2-C5-N6-C7 120°; N6-C7-N8-H21 -16° | 0.000
2: C1-C2-C5-N6 -61°; C2-C5-N6-C7 -124°; N6-C7-N8-H21 -15° | 0.002

### CC(=O)c1oc([C@@](O)(Cl)CO)c(S)c1OC(F)(F)F

1: C1-C2-C4-O5 6°; O5-C6-C7-O8 176°; C6-C7-O8-H23 -163°; C6-C7-C10-O11 174°; C7-C10-O11-H26 71°; hydrogen bond O8-H···O11 2.19 Å | 0.000
2: C1-C2-C4-O5 173°; O5-C6-C7-O8 159°; C6-C7-O8-H23 -164°; C6-C7-C10-O11 173°; C7-C10-O11-H26 74°; hydrogen bond O8-H···O11 2.13 Å | 0.005
3: C1-C2-C4-O5 179°; O5-C6-C7-O8 131°; C6-C7-O8-H23 -87°; C6-C7-C10-O11 69°; C7-C10-O11-H26 -85°; hydrogen bond O8-H···O11 2.20 Å | 0.083